Computed geometry (gas phase, Å, at the energy minimum)

38
C16H21N
C 1.552 -0.312 0.475
C -0.939 0.054 -2.032
H 1.424 -3.134 0.493
C -2.177 0.650 -2.248
H -0.741 -0.923 -2.453
H -0.458 -4.131 -0.675
H -3.727 3.484 -1.795
C -0.531 -3.140 -0.250
H 1.554 0.615 1.054
H -1.532 -1.776 2.849
C 1.381 0.016 -1.009
C -2.462 1.902 -1.707
H 0.547 0.017 4.300
H 2.416 1.084 -2.622
C 3.525 1.365 -0.880
H -1.682 3.515 -0.521
C 0.461 -1.227 1.037
C -0.244 1.940 -0.745
H -0.515 -0.774 0.834
H 1.379 -0.926 -1.567
H -1.470 -2.613 -0.365
C 2.496 0.863 -1.562
H 2.526 -0.785 0.632
C 0.492 -2.582 0.396
N -3.726 2.480 -1.863
H -0.472 -2.288 4.238
H 1.551 -1.771 2.870
C 0.611 -1.346 2.537
H -2.929 0.138 -2.835
C 0.046 0.682 -1.276
C -0.594 -1.657 3.371
H 3.657 1.187 0.178
C -1.477 2.542 -0.949
H -4.214 2.176 -2.690
H -0.522 0.518 2.911
H 4.270 1.972 -1.373
H 0.509 2.460 -0.166
C 0.015 -0.278 3.408
SMILES: C=C[C@@H](C[C@@H](C=C)C1CC1)c1ccc(N)cc1

40
C17H22O
H -1.166 -0.360 1.136
H 1.967 4.924 0.366
H 0.769 -1.530 -4.522
H -0.926 -2.881 -0.543
H -0.575 -0.676 3.606
C -2.887 -2.763 2.391
C 0.488 -1.749 -2.452
C -0.962 -1.792 -0.443
H -2.129 -3.198 3.027
C -2.577 -1.907 1.418
C -0.680 2.472 -1.346
H 1.451 6.205 -0.752
H 1.145 -0.204 1.853
C -1.194 -1.453 1.036
H 2.053 -1.713 2.323
H 0.048 -3.093 1.798
H 2.548 2.825 -0.352
C 0.070 -1.489 3.307
H -1.825 -1.465 -1.029
H 0.691 0.043 -3.550
H -1.671 0.615 -1.658
C 1.101 -1.208 2.250
C -0.745 1.090 -1.361
C 0.360 0.306 -1.011
H -3.914 -3.041 2.576
H -3.378 -1.495 0.812
H -1.535 3.075 -1.616
H 2.403 0.382 -0.389
H 0.463 -2.833 -2.521
C 0.316 -1.202 -1.057
H 1.158 -1.571 -0.463
O 0.471 4.474 -1.000
C -0.116 -2.028 1.918
C 0.505 3.115 -0.983
C 1.618 2.357 -0.636
C 0.657 -1.038 -3.566
H 2.477 4.878 -1.340
C 1.666 5.146 -0.660
C 1.530 0.964 -0.657
H 0.325 -2.182 4.095
SMILES: C=C[C@H](C[C@@H](C=C)C1CC1)c1ccc(OC)cc1

36
C13H21NO
C -2.294 1.347 -2.059
H -1.902 2.152 -0.075
C -1.403 1.511 -0.808
C 2.211 -1.385 -0.214
C 0.793 -0.550 1.654
C -1.586 2.578 -2.667
C 2.568 -2.596 -1.044
C -0.430 2.350 -1.669
H 0.010 -1.028 2.245
H -0.273 1.294 1.673
H 0.347 1.713 -2.095
H -3.373 1.381 -1.930
H -3.199 -2.254 0.554
H 1.858 -3.414 -0.940
H -1.859 -2.247 -0.720
H -2.030 0.433 -2.594
H 0.037 3.222 -1.216
H 2.583 0.175 4.552
C 1.788 -0.175 3.910
C 0.182 0.646 0.918
H 0.904 -0.578 4.388
H -1.353 2.557 -3.729
H 3.554 -2.944 -0.740
O 2.757 -0.306 -0.385
H 0.978 1.211 0.434
H -0.391 -0.356 -0.892
H 0.849 -2.496 0.806
C -2.368 -1.741 0.090
H -2.127 3.495 -2.440
H 2.773 0.296 2.109
C -0.868 0.262 -0.124
C 1.888 -0.110 2.584
H 2.627 -2.294 -2.086
C -1.989 -0.524 0.483
N 1.264 -1.586 0.734
H -2.527 -0.040 1.295
SMILES: C=C[C@@H](C[C@@H](C=C)C1CCC1)NC(C)=O